## Calculated conformers (gas phase, atoms numbered as in the SMILES, hydrogens last, ±0.4 kJ/mol)

### CC(=O)Nc1cc(N)cc(C(N)=O)c1

{"conformer": "1", "shape": "C1-C2-N4-C5 -176°; C2-N4-C5-C6 -4°; C6-C7-N8-H20 24°; C9-C10-C11-N12 -21°; C10-C11-N12-H23 -172°", "delta_e_kj_per_mol": 0.0}
{"conformer": "2", "shape": "C1-C2-N4-C5 175°; C2-N4-C5-C6 -170°; C6-C7-N8-H20 -29°; C9-C10-C11-N12 165°; C10-C11-N12-H23 -174°", "delta_e_kj_per_mol": 0.8}
{"conformer": "3", "shape": "C1-C2-N4-C5 -178°; C2-N4-C5-C6 -1°; C6-C7-N8-H20 -25°; C9-C10-C11-N12 158°; C10-C11-N12-H23 -24°", "delta_e_kj_per_mol": 2.5}
{"conformer": "4", "shape": "C1-C2-N4-C5 -177°; C2-N4-C5-C6 -7°; C6-C7-N8-H20 159°; C9-C10-C11-N12 158°; C10-C11-N12-H23 -24°", "delta_e_kj_per_mol": 3.1}
{"conformer": "5", "shape": "C1-C2-N4-C5 176°; C2-N4-C5-C6 -172°; C6-C7-N8-H20 -28°; C9-C10-C11-N12 28°; C10-C11-N12-H23 24°", "delta_e_kj_per_mol": 11.6}

### CC(=O)Nc1cc(N)cc(N(C)C)c1

{"conformer": "1", "shape": "C1-C2-N4-C5 177°; C2-N4-C5-C6 -178°; C6-C7-N8-H20 27°; C9-C10-N11-C12 -17°", "delta_e_kj_per_mol": 0.0}
{"conformer": "2", "shape": "C1-C2-N4-C5 -177°; C2-N4-C5-C6 179°; C6-C7-N8-H20 28°; C9-C10-N11-C12 -164°", "delta_e_kj_per_mol": 0.1}
{"conformer": "3", "shape": "C1-C2-N4-C5 -176°; C2-N4-C5-C6 -5°; C6-C7-N8-H20 155°; C9-C10-N11-C12 -19°", "delta_e_kj_per_mol": 0.7}
{"conformer": "4", "shape": "C1-C2-N4-C5 178°; C2-N4-C5-C6 -2°; C6-C7-N8-H20 156°; C9-C10-N11-C12 163°", "delta_e_kj_per_mol": 0.8}
{"conformer": "5", "shape": "C1-C2-N4-C5 2°; C2-N4-C5-C6 132°; C6-C7-N8-H20 -156°; C9-C10-N11-C12 -15°", "delta_e_kj_per_mol": 9.6}

### CC(=O)Oc1cc(C#N)cc(S(C)(=O)=O)c1

{"conformer": "1", "shape": "C1-C2-O4-C5 -178°; C2-O4-C5-C6 -127°; C10-C11-S12-C13 94°", "delta_e_kj_per_mol": 0.0}
{"conformer": "2", "shape": "C1-C2-O4-C5 -179°; C2-O4-C5-C6 62°; C10-C11-S12-C13 -88°", "delta_e_kj_per_mol": 2.3}
{"conformer": "3", "shape": "C1-C2-O4-C5 179°; C2-O4-C5-C6 56°; C10-C11-S12-C13 -89°", "delta_e_kj_per_mol": 2.3}
{"conformer": "4", "shape": "C1-C2-O4-C5 -179°; C2-O4-C5-C6 56°; C10-C11-S12-C13 88°", "delta_e_kj_per_mol": 3.1}
{"conformer": "5", "shape": "C1-C2-O4-C5 178°; C2-O4-C5-C6 117°; C10-C11-S12-C13 85°", "delta_e_kj_per_mol": 4.8}